# Calculated acidities (isolated molecules, 298.15 K, from a machine-learned potential, ±0.02 eV)

## FC(F)(F)C1CCN(S)C1

{"ion_formed": "FC(F)(F)C1CCN([S-])C1", "atom": "S", "deprotonation_enthalpy_ev": 15.053}

## FC(F)(F)C1CCNC1

{"ion_formed": "FC(F)(F)C1CC[N-]C1", "atom": "N", "deprotonation_enthalpy_ev": 16.551}

## FC(F)(F)N1CCC(S)C1

{"ion_formed": "FC(F)(F)N1CCC([S-])C1", "atom": "S", "deprotonation_enthalpy_ev": 14.841}